## Calculated conformers (isolated molecules, atoms numbered as in the SMILES, hydrogens last, from a machine-learned potential, ±0.4 kJ/mol)

### CC(C)C[C@@](O)(C#N)CC#N

{"conformer": "1", "shape": "C1-C2-C4-C5 -177°; C2-C4-C5-O6 167°; C4-C5-O6-H21 175°; C4-C5-C9-C10 170°", "relative_energy_kj_per_mol": 0.00}
{"conformer": "2", "shape": "C1-C2-C4-C5 -175°; C2-C4-C5-O6 165°; C4-C5-O6-H21 50°; C4-C5-C9-C10 52°", "relative_energy_kj_per_mol": 0.17}
{"conformer": "3", "shape": "C1-C2-C4-C5 -174°; C2-C4-C5-O6 -70°; C4-C5-O6-H21 -50°; C4-C5-C9-C10 62°", "relative_energy_kj_per_mol": 1.36}
{"conformer": "4", "shape": "C1-C2-C4-C5 -157°; C2-C4-C5-O6 -66°; C4-C5-O6-H21 62°; C4-C5-C9-C10 -57°", "relative_energy_kj_per_mol": 4.42}
{"conformer": "5", "shape": "C1-C2-C4-C5 -96°; C2-C4-C5-O6 -178°; C4-C5-O6-H21 173°; C4-C5-C9-C10 59°", "relative_energy_kj_per_mol": 5.18}

### C=CC[C@@H](F)CC(N)=O

{"conformer": "1", "shape": "C1-C2-C3-C4 -107°; C2-C3-C4-F5 -180°; C3-C4-C6-C7 -48°; C4-C6-C7-N8 -69°; C6-C7-N8-H18 15°", "relative_energy_kj_per_mol": 0.00}
{"conformer": "2", "shape": "C1-C2-C3-C4 104°; C2-C3-C4-F5 168°; C3-C4-C6-C7 -52°; C4-C6-C7-N8 -65°; C6-C7-N8-H18 173°", "relative_energy_kj_per_mol": 0.38}
{"conformer": "3", "shape": "C1-C2-C3-C4 118°; C2-C3-C4-F5 62°; C3-C4-C6-C7 -51°; C4-C6-C7-N8 -66°; C6-C7-N8-H18 15°", "relative_energy_kj_per_mol": 2.23}
{"conformer": "4", "shape": "C1-C2-C3-C4 -118°; C2-C3-C4-F5 -64°; C3-C4-C6-C7 66°; C4-C6-C7-N8 -157°; C6-C7-N8-H18 0°", "relative_energy_kj_per_mol": 2.30}
{"conformer": "5", "shape": "C1-C2-C3-C4 -120°; C2-C3-C4-F5 -63°; C3-C4-C6-C7 170°; C4-C6-C7-N8 62°; C6-C7-N8-H18 -174°", "relative_energy_kj_per_mol": 2.75}

19
C=CC[C@@H](F)CC(N)=O conformer 1, 0.00 kJ/mol
C -1.2301 -0.7360 -2.6837
C -0.9019 -0.0818 -1.5706
C 0.4986 -0.0058 -1.0405
C 0.6826 -0.8596 0.2008
F 2.0158 -0.7233 0.6238
C -0.2233 -0.4992 1.3655
C -0.2432 0.9867 1.6656
N 0.9159 1.4875 2.1688
O -1.2295 1.6733 1.4739
H -0.4804 -1.2428 -3.2777
H -2.2508 -0.7727 -3.0346
H -1.6673 0.4270 -0.9959
H 0.7509 1.0265 -0.7877
H 1.2069 -0.3478 -1.7949
H 0.5489 -1.9129 -0.0460
H 0.1065 -1.0586 2.2410
H -1.2432 -0.7932 1.1307
H 1.7595 0.9475 2.1046
H 0.9843 2.4853 2.2569

19
C=CC[C@@H](F)CC(N)=O conformer 2, 0.38 kJ/mol
C 1.0244 1.8592 -1.4553
C 1.6772 0.8973 -0.8054
C 1.2087 0.2941 0.4856
C 0.6088 -1.0836 0.2706
F 0.4462 -1.6934 1.5272
C -0.7343 -1.0785 -0.4386
C -1.7524 -0.1457 0.1916
N -2.1388 -0.4777 1.4515
O -2.2021 0.8193 -0.3984
H 0.0946 2.2611 -1.0748
H 1.3977 2.2541 -2.3892
H 2.5937 0.4960 -1.2246
H 2.0453 0.1817 1.1765
H 0.4697 0.9419 0.9592
H 1.3047 -1.7178 -0.2803
H -1.1233 -2.0970 -0.4504
H -0.5915 -0.7461 -1.4634
H -2.7264 0.1753 1.9374
H -1.6023 -1.1402 1.9807

19
C=CC[C@@H](F)CC(N)=O conformer 3, 2.23 kJ/mol
C 1.3151 -2.5131 -1.6851
C 0.5071 -1.9958 -0.7616
C 0.6075 -0.5894 -0.2603
C -0.6403 0.2181 -0.5581
F -1.7247 -0.3819 0.1082
C -0.5585 1.6713 -0.1285
C -0.1093 1.8628 1.3079
N -0.9716 1.3919 2.2475
O 0.9362 2.4154 1.5915
H 2.1167 -1.9303 -2.1202
H 1.2011 -3.5319 -2.0251
H -0.2856 -2.6035 -0.3420
H 1.4575 -0.0853 -0.7235
H 0.7725 -0.5784 0.8199
H -0.8802 0.1644 -1.6202
H -1.5369 2.1300 -0.2754
H 0.1638 2.1868 -0.7573
H -1.7097 0.7669 1.9801
H -0.6608 1.4019 3.2021

19
C=CC[C@@H](F)CC(N)=O conformer 4, 2.30 kJ/mol
C 0.8998 -2.2472 0.4437
C 1.0550 -1.1236 1.1429
C -0.0760 -0.2347 1.5555
C 0.0147 1.1636 0.9697
F 1.1628 1.7822 1.4759
C 0.1225 1.2061 -0.5398
C -1.1370 0.6978 -1.2079
N -0.9719 0.2500 -2.4783
O -2.2223 0.7046 -0.6576
H -0.0826 -2.5843 0.1378
H 1.7453 -2.8612 0.1679
H 2.0505 -0.8101 1.4356
H -1.0308 -0.6640 1.2513
H -0.0911 -0.1266 2.6417
H -0.8388 1.7533 1.2977
H 0.9891 0.6305 -0.8654
H 0.2731 2.2417 -0.8496
H -0.0780 0.2573 -2.9283
H -1.7844 -0.0353 -2.9929

### OC/C=N/O

{"conformer": "1", "shape": "H6-O1-C2-C3 2°; O1-C2-C3-N4 -1°; C3-N4-O5-H10 180°; hydrogen bond O1-H···N4 2.08 Å", "relative_energy_kj_per_mol": 0.00}
{"conformer": "2", "shape": "H6-O1-C2-C3 -63°; O1-C2-C3-N4 117°; C3-N4-O5-H10 -179°", "relative_energy_kj_per_mol": 2.21}
{"conformer": "3", "shape": "H6-O1-C2-C3 72°; O1-C2-C3-N4 120°; C3-N4-O5-H10 179°", "relative_energy_kj_per_mol": 8.57}

10
OC/C=N/O conformer 1, 0.00 kJ/mol
O -0.7634 -0.7593 -1.5749
C 0.5172 -0.5891 -1.0238
C 0.5037 0.1001 0.3015
N -0.6133 0.4695 0.7785
O -0.4634 1.0981 2.0168
H -1.3889 -0.3505 -0.9681
H 1.1423 -0.0079 -1.7087
H 0.9976 -1.5645 -0.9046
H 1.4342 0.2778 0.8331
H -1.3659 1.3258 2.2501

10
OC/C=N/O conformer 2, 2.21 kJ/mol
O 0.6430 -0.9080 1.7871
C 0.4707 0.2985 1.0590
C 0.2897 0.0306 -0.3982
N -0.8095 0.3686 -0.9445
O -0.8202 0.0229 -2.2997
H -0.1632 -1.4206 1.6987
H 1.3805 0.8721 1.2249
H -0.3782 0.8782 1.4239
H 1.0683 -0.4756 -0.9627
H -1.6810 0.3332 -2.5885

10
OC/C=N/O conformer 3, 8.57 kJ/mol
O 2.0661 0.1076 -0.3493
C 0.7574 -0.1156 -0.8527
C -0.2572 -0.1935 0.2412
N -1.2180 0.6400 0.2484
O -2.0716 0.4058 1.3320
H 2.3754 -0.6962 0.0714
H 0.7251 -1.0283 -1.4536
H 0.5189 0.7278 -1.4942
H -0.1704 -0.9488 1.0198
H -2.7256 1.1013 1.2371

### OC/C=N\O

{"conformer": "1", "shape": "H6-O1-C2-C3 -58°; O1-C2-C3-N4 59°; C3-N4-O5-H10 -180°; hydrogen bond O1-H···O5 2.08 Å", "relative_energy_kj_per_mol": 0.00}
{"conformer": "2", "shape": "H6-O1-C2-C3 76°; O1-C2-C3-N4 -173°; C3-N4-O5-H10 180°", "relative_energy_kj_per_mol": 3.33}
{"conformer": "3", "shape": "H6-O1-C2-C3 173°; O1-C2-C3-N4 -48°; C3-N4-O5-H10 20°; hydrogen bond O5-H···O1 1.85 Å", "relative_energy_kj_per_mol": 23.79}

10
OC/C=N\O conformer 1, 0.00 kJ/mol
O -0.6392 0.1865 -1.5210
C 0.5891 -0.0750 -0.8730
C 0.6721 0.5588 0.4891
N -0.1293 0.3310 1.4551
O -1.1057 -0.6136 1.0732
H -1.3278 -0.1480 -0.9397
H 0.7604 -1.1508 -0.7673
H 1.3688 0.3312 -1.5112
H 1.4488 1.2732 0.7272
H -1.6372 -0.6934 1.8676

10
OC/C=N\O conformer 2, 3.33 kJ/mol
O 1.4280 -0.8999 -1.2296
C 0.2030 -0.4499 -0.6816
C 0.4163 0.5922 0.3748
N -0.4867 1.0860 1.1262
O -1.7345 0.5143 0.8187
H 1.8426 -1.4914 -0.6004
H -0.3700 -0.0197 -1.5020
H -0.3922 -1.2697 -0.2755
H 1.4133 0.9837 0.5310
H -2.3197 0.9544 1.4383

10
OC/C=N\O conformer 3, 23.79 kJ/mol
O -0.0478 -1.3331 -0.3563
C 0.5739 -0.3380 0.4595
C -0.3760 0.8063 0.6586
N -1.0506 1.4162 -0.2403
O -0.9363 0.9327 -1.5320
H 0.6016 -2.0073 -0.5641
H 1.4800 0.0373 -0.0264
H 0.8477 -0.7547 1.4284
H -0.4882 1.2195 1.6516
H -0.6043 0.0211 -1.4790